Bond dissociation enthalpy by substituent, calculated (gas phase, 298.15 K, from a machine-learned potential, ±0.5 kcal/mol):

substituent: molecule; product; bond dissociation enthalpy (kcal/mol)
- isopropyl: C#Cc1ncccc1C(C)C; C#Cc1n[c]ccc1C(C)C + [H]; 107.3
- carboxy: C#Cc1ncccc1C(=O)O; C#Cc1n[c]ccc1C(=O)O + [H]; 107.3
- benzyl: C#Cc1ncccc1Cc1ccccc1; C#Cc1n[c]ccc1Cc1ccccc1 + [H]; 107.7
- bromo: C#Cc1ncccc1Br; C#Cc1n[c]ccc1Br + [H]; 107.9
- mercapto: C#Cc1ncccc1S; C#Cc1n[c]ccc1S + [H]; 108.0
- nitro: C#Cc1ncccc1[N+](=O)[O-]; C#Cc1n[c]ccc1[N+](=O)[O-] + [H]; 108.1
- acetoxy: C#Cc1ncccc1OC(C)=O; C#Cc1n[c]ccc1OC(C)=O + [H]; 108.1
- fluoro: C#Cc1ncccc1F; C#Cc1n[c]ccc1F + [H]; 108.4

- dihydroxyboryl: O=CCO[SiH2]B(O)O; [CH2]C=O + [O][SiH2]B(O)O; 82.1
- isopropyl: CC(C)[SiH2]OCC=O; CC(C)[SiH2][O] + [CH2]C=O; 87.7
- H: O=CCO[SiH3]; [CH2]C=O + [O][SiH3]; 87.9
- 2-hydroxyethyl: O=CCO[SiH2]CCO; [CH2]C=O + [O][SiH2]CCO; 88.1
- phenoxy: O=CCO[SiH2]Oc1ccccc1; [CH2]C=O + [O][SiH2]Oc1ccccc1; 88.5
- propargyl: C#CC[SiH2]OCC=O; C#CC[SiH2][O] + [CH2]C=O; 88.7
- hydroxymethyl: O=CCO[SiH2]CO; [CH2]C=O + [O][SiH2]CO; 89.5
- cyano: N#C[SiH2]OCC=O; N#C[SiH2][O] + [CH2]C=O; 91.1

- phenyl: O=Cc1cc(-c2ccccc2)ccn1; O=Cc1cc(-c2ccccc2)c[c]n1 + [H]; 108.1
- methylthio: CSc1ccnc(C=O)c1; CSc1c[c]nc(C=O)c1 + [H]; 108.3
- chloro: O=Cc1cc(Cl)ccn1; O=Cc1cc(Cl)c[c]n1 + [H]; 108.4
- fluoro: O=Cc1cc(F)ccn1; O=Cc1cc(F)c[c]n1 + [H]; 108.6
- acetyl: CC(=O)c1ccnc(C=O)c1; CC(=O)c1c[c]nc(C=O)c1 + [H]; 108.7
- methoxycarbonyl: COC(=O)c1ccnc(C=O)c1; COC(=O)c1c[c]nc(C=O)c1 + [H]; 108.7
- trifluoromethyl: O=Cc1cc(C(F)(F)F)ccn1; O=Cc1cc(C(F)(F)F)c[c]n1 + [H]; 108.8
- carboxy: O=Cc1cc(C(=O)O)ccn1; O=Cc1cc(C(=O)O)c[c]n1 + [H]; 108.8